Isomers (calculated, isolated molecules, 298.15 K):

C6H7O2P (±1.7 kJ/mol):

{"isomer": "O=CC[P@@H]c1ccco1", "relative_enthalpy_kj_per_mol": 0}
{"isomer": "C#CC(=O)C(=O)P(C)C", "relative_enthalpy_kj_per_mol": 117}

C18H25F2N3O (±1.4 kJ/mol):

{"isomer": "C#C[C@@H]1[C@@H](C(F)F)[C@H](CC)CC[C@@H]2CCCN[C@]21Oc1cc[nH]n1", "relative_enthalpy_kj_per_mol": 0}
{"isomer": "C#C[C@@H]1[C@@H](C(F)F)[C@@H](CC)CC[C@@H]2CCCN[C@]21Oc1cc[nH]n1", "relative_enthalpy_kj_per_mol": 15}
{"isomer": "C#C[C@@H]1[C@@H](C(F)F)[C@@H](CC)CC[C@@H]2CCCN[C@@]21Oc1cc[nH]n1", "relative_enthalpy_kj_per_mol": 17}
{"isomer": "C#C[C@@H]1[C@@H](C(F)F)[C@@H](CC)CC[C@H]2CCCN[C@]21Oc1cc[nH]n1", "relative_enthalpy_kj_per_mol": 28}

C9H14O2S (±0.9 kJ/mol):

{"isomer": "C=C[C@@H](COC)S/C=C/C(C)=O", "relative_enthalpy_kj_per_mol": 0}
{"isomer": "C=C[C@@H](COC)S/C=C\\C(C)=O", "relative_enthalpy_kj_per_mol": 9}

C9H7F3O3 (±1 kJ/mol):

{"isomer": "O=C(/C=C\\[C@@H](O)C(F)(F)F)c1ccco1", "relative_enthalpy_kj_per_mol": 0}
{"isomer": "O=C(/C=C/[C@@H](O)C(F)(F)F)c1ccco1", "relative_enthalpy_kj_per_mol": 2}

C7H4F3N5O (±3 kJ/mol):

{"isomer": "O=C(NC(F)(F)F)c1ccc2nn[nH]c2n1", "relative_enthalpy_kj_per_mol": 0}
{"isomer": "FC(F)(F)c1ccc(/N=N/c2nnco2)[nH]1", "relative_enthalpy_kj_per_mol": 207}

C10H10N2O2 (±1 kJ/mol):

{"isomer": "NC(=O)/C=C\\[C@@H](C=O)c1ccncc1", "relative_enthalpy_kj_per_mol": 0}
{"isomer": "NC(=O)/C=C/[C@@H](C=O)c1ccncc1", "relative_enthalpy_kj_per_mol": 7}